Conformers, computed (gas phase, atoms numbered as in the SMILES, hydrogens last, from a machine-learned potential, ±0.1 kcal/mol):

**NC(=O)C1(C=O)CCCCC1**

| conformer | shape | ΔE (kcal/mol) |
| --- | --- | --- |
| 1 | H12-N1-C2-O3 -174°; N1-C2-C4-C5 -50°; C2-C4-C5-O6 78°; C2 on C4 equatorial; C5 on C4 axial; hydrogen bond N1-H···O6 2.23 Å | 0.00 |
| 2 | H12-N1-C2-O3 -11°; N1-C2-C4-C5 -60°; C2-C4-C5-O6 57°; C2 on C4 axial; C5 on C4 equatorial; hydrogen bond N1-H···O6 2.13 Å | 0.18 |
| 3 | H12-N1-C2-O3 -6°; N1-C2-C4-C5 -83°; C2-C4-C5-O6 115°; C2 on C4 axial; C5 on C4 equatorial | 0.83 |
| 4 | H12-N1-C2-O3 172°; N1-C2-C4-C5 -176°; C2-C4-C5-O6 -115°; C2 on C4 equatorial; C5 on C4 axial | 2.83 |

**CC(=O)CC1COOC1**

| conformer | shape | ΔE (kcal/mol) |
| --- | --- | --- |
| 1 | C1-C2-C4-C5 178°; C2-C4-C5-C6 177° | 0.00 |
| 2 | C1-C2-C4-C5 178°; C2-C4-C5-C6 -177° | 0.14 |
| 3 | C1-C2-C4-C5 86°; C2-C4-C5-C6 39° | 3.10 |

**Cc1ccc([C@H](CN)Cc2ccc(Cl)cc2)cc1**

| conformer | shape | ΔE (kcal/mol) |
| --- | --- | --- |
| 1 | C4-C5-C6-C7 55°; C5-C6-C7-N8 57°; C6-C7-N8-H27 -57°; C5-C6-C9-C10 -62°; C6-C9-C10-C11 -88° | 0.00 |
| 2 | C4-C5-C6-C7 -124°; C5-C6-C7-N8 61°; C6-C7-N8-H27 -180°; C5-C6-C9-C10 -59°; C6-C9-C10-C11 97° | 0.07 |
| 3 | C4-C5-C6-C7 89°; C5-C6-C7-N8 -65°; C6-C7-N8-H27 69°; C5-C6-C9-C10 -169°; C6-C9-C10-C11 80° | 0.41 |
| 4 | C4-C5-C6-C7 -129°; C5-C6-C7-N8 169°; C6-C7-N8-H27 -72°; C5-C6-C9-C10 -64°; C6-C9-C10-C11 -87° | 0.56 |
| 5 | C4-C5-C6-C7 -143°; C5-C6-C7-N8 62°; C6-C7-N8-H27 -179°; C5-C6-C9-C10 61°; C6-C9-C10-C11 -88° | 0.98 |

**C=CCO[C@H](C=C)C1CC1**

| conformer | shape | ΔE (kcal/mol) |
| --- | --- | --- |
| 1 | C1-C2-C3-O4 1°; C2-C3-O4-C5 -179°; C3-O4-C5-C6 -71°; O4-C5-C6-C7 123°; O4-C5-C8-C9 35° | 0.00 |
| 2 | C1-C2-C3-O4 0°; C2-C3-O4-C5 -178°; C3-O4-C5-C6 -68°; O4-C5-C6-C7 124°; O4-C5-C8-C9 -85° | 0.23 |
| 3 | C1-C2-C3-O4 -126°; C2-C3-O4-C5 -175°; C3-O4-C5-C6 -69°; O4-C5-C6-C7 122°; O4-C5-C8-C9 -85° | 0.53 |
| 4 | C1-C2-C3-O4 -2°; C2-C3-O4-C5 172°; C3-O4-C5-C6 -83°; O4-C5-C6-C7 -9°; O4-C5-C8-C9 34° | 0.63 |
| 5 | C1-C2-C3-O4 3°; C2-C3-O4-C5 -167°; C3-O4-C5-C6 71°; O4-C5-C6-C7 -139°; O4-C5-C8-C9 -71° | 1.60 |